Calculated reaction thermochemistry (gas phase, 298.15 K, machine-learned potential, ±3 kJ/mol)

| reaction | heat of reaction (kJ/mol) | Gibbs energy of reaction (kJ/mol) | log10 K |
| --- | --- | --- | --- |
| N#CCCC(CC=O)c1ccc(C(F)(F)F)cc1 + ClCl = N#CCC(Cl)C(CC=O)c1ccc(C(F)(F)F)cc1 + Cl | -125.8 | -119.3 | 20.9 |
| N#CCCC(CC=O)c1ccc(C(F)(F)F)cc1 + ClCl = N#CC(Cl)CC(CC=O)c1ccc(C(F)(F)F)cc1 + Cl | -102.1 | -97.5 | 17.1 |
| CC(Br)CCC(N)=O = CC=CCC(N)=O + Br | 78.7 | 30.7 | -5.4 |
| CC(Br)CCC(N)=O + N = CC(N)CCC(N)=O + Br | 24.4 | 28.4 | -5.0 |
| CN(C)CC(O)CCl = CN(C)CC=CCl + O | 56.1 | 7.9 | -1.4 |
| CN(C)CC(O)CCl + ClCl = CN(C)CC(O)C(Cl)Cl + Cl | -109.8 | -106.6 | 18.7 |
| O=C(NCCl)NCC(F)(F)F + O = NCCl + O=C(O)NCC(F)(F)F | 0.5 | -6.3 | 1.1 |
| O=C(NCCl)NCC(F)(F)F + C = CC(F)(F)F + CNC(=O)NCCl | 3.4 | -3.9 | 0.7 |
| CCC#CCC(=O)OC + ClCl = COC(=O)CC#CC(C)Cl + Cl | -116.1 | -112.3 | 19.7 |
| CCC#CCC(=O)OC + [H][H] = CCC=CCC(=O)OC | -169.7 | -130.3 | 22.8 |